# Isomers (calculated, gas phase, 298.15 K)

## C5H3F4NO (±0.5 kcal/mol)

isomer: enthalpy above the lowest of these (kcal/mol)
- Fc1ccc(OC(F)(F)F)[nH]1: 0.0
- Fc1cc(OC(F)(F)F)c[nH]1: 0.6
- Fc1[nH]ccc1OC(F)(F)F: 3.7
- Fc1cc(CC(F)(F)F)no1: 17.9
- FCc1cc(C(F)(F)F)no1: 25.1
- FCc1cc(C(F)(F)F)on1: 25.4
- FC(F)c1cc(C(F)F)on1: 30.0

## C14H22N6O4 (±1 kcal/mol)

- CC[N@]1[C@H]2[C@H](/N=N\[C@H]3CN[C@@]4(NC(C)=O)NC[C@@H]34)CO[C@]21C(=O)O: 0.0
- C[C@H]1C[C@@H]2C[C@H](O)C[C@H](NCc3nnno3)[C@]23OCN[C@]13/C=N\O: 21.1

## C15H33ClN2OSi2 (±0.3 kcal/mol)

- CN([C@H]1CCCC[C@H]1Cl)[C@@]1([Si](C)(C)C)N[C@@]1(O)[Si](C)(C)C: 0.0
- CN([C@H]1CCCC[C@@H]1Cl)[C@]1([Si](C)(C)C)N[C@]1(O)[Si](C)(C)C: 1.2
- CN([C@H]1CCCC[C@H]1Cl)[C@]1([Si](C)(C)C)N[C@]1(O)[Si](C)(C)C: 2.9

## C16H24N2O2S (±0.3 kcal/mol)

- C#C[C@H]1[C@H](N(C)C)[C@@H](OC)S[C@@H]1N(C)c1coc(CC)c1: 0.0
- C#C[C@H]1[C@H](N(C)C)[C@@H](OC)S[C@H]1N(C)c1coc(CC)c1: 0.6
- C#C[C@H]1[C@@H](N(C)C)[C@H](OC)S[C@@H]1N(C)c1coc(CC)c1: 1.2
- C#C[C@H]1[C@H](N(C)C)[C@H](OC)S[C@H]1N(C)c1coc(CC)c1: 1.6

## C5H8F3NO3 (±0.5 kcal/mol)

- CC(=O)O[C@H](N)COC(F)(F)F: 0.0
- COC(=O)C[C@H](N)OC(F)(F)F: 2.3
- COC/C(COC(F)(F)F)=N\O: 64.0

## C14H30FN3Si (±0.3 kcal/mol)

- CN(C)[C@]12CC[C@H](F)[C@H]1CCC[C@@H](N)N2[Si](C)(C)C: 0.0
- CN(C)[C@]12CC[C@H](F)[C@H]1CCC[C@H](N)N2[Si](C)(C)C: 0.5
- CN(C)[C@]12CC[C@H](F)[C@@H]1CCC[C@@H](N)N2[Si](C)(C)C: 1.9
- CN(C)[C@]12CC[C@H](F)[C@@H]1CCC[C@H](N)N2[Si](C)(C)C: 2.5

## C11H16N2O4 (±0.3 kcal/mol)

- CN(C)[C@H](O)[C@H](O)Cc1ccc([N+](=O)[O-])cc1: 0.0
- CN(C)[C@H](O)[C@@H](O)Cc1ccc([N+](=O)[O-])cc1: 0.6

## C7H10Si (±0.18 kcal/mol)

- C#C[C@H]1C[C@H]1/C=C/[SiH3]: 0.0
- C#C[C@H]1C[C@@H]1/C=C/[SiH3]: 0.9
- C#C[C@H]1C[C@H]1/C=C\[SiH3]: 1.6
- C#C[C@H]1C[C@@H]1/C=C\[SiH3]: 2.9